Calculated electron affinities of radicals (gas phase, 298.15 K, machine-learned potential, ±2 kJ/mol)

radical,anion,electron affinity (kJ/mol)
[CH2]C(=O)c1cc(OC(C)=O)on1,[CH2-]C(=O)c1cc(OC(C)=O)on1,224
[CH2]C(=O)Oc1cc(C(C)=O)no1,[CH2-]C(=O)Oc1cc(C(C)=O)no1,269